Distorted molecules, calculated positions (Å) and forces (eV/Å, ±0.009). Atoms in the order of the SMILES, hydrogens last

# O=C[C@@H](Br)CS

Energy above the relaxed shape: 3.635 eV

Positions:
O1 -1.597 -0.014 1.205
C2 -1.001 -0.937 0.626
C3 0.101 -0.672 -0.533
Br4 -0.582 -1.368 -2.027
C5 0.507 1.026 -0.599
S6 1.483 1.428 0.929
H7 -1.290 -1.779 0.787
H8 1.010 -1.189 -0.192
H9 1.338 0.916 -1.397
H10 -0.311 1.308 -0.666
H11 0.378 1.436 1.716

Forces:
O1 1.423 -1.365 -1.051
C2 2.805 12.612 -2.269
C3 1.000 2.642 5.234
Br4 -1.083 -1.094 -2.902
C5 15.089 -9.779 1.358
S6 -1.517 -0.010 -0.633
H7 -2.922 -10.525 1.721
H8 -0.213 0.066 -0.420
H9 -2.097 1.163 0.780
H10 -12.965 6.269 -1.721
H11 0.480 0.020 -0.096

Bond to hydrogen, length, relaxed length, force on H away from its neighbour:
C2–H7 0.905 1.100 11.036
C3–H8 1.100 1.088 -0.337
C5–H9 1.157 1.086 -2.154
C5–H10 0.868 1.087 14.390
S6–H11 1.357 1.337 -0.447

# OCCC[C@@H](Cl)C(F)(F)F

Energy above the relaxed shape: 6.748 eV

Positions:
O1 -1.601 -1.475 0.758
C2 -1.365 -0.135 1.409
C3 0.012 0.124 1.608
C4 0.954 -0.265 0.349
C5 0.305 0.378 -1.042
Cl6 0.544 2.300 -0.922
C7 0.962 0.022 -2.069
F8 2.447 0.418 -2.171
F9 1.216 -1.434 -2.513
F10 0.609 0.593 -3.228
H11 -2.605 -1.551 0.838
H12 -1.812 0.795 0.788
H13 -2.119 0.067 2.533
H14 0.236 1.252 1.790
H15 0.302 -0.575 2.366
H16 0.813 -1.143 0.187
H17 1.822 -0.008 0.418
H18 -0.852 0.351 -1.229

Forces:
O1 -1.963 2.449 1.589
C2 -6.350 1.757 -0.083
C3 4.337 1.320 -1.009
C4 -11.808 7.816 -0.150
C5 -5.805 4.078 10.981
Cl6 -0.289 -1.771 -0.022
C7 11.404 -4.009 -14.364
F8 -3.044 -0.828 1.817
F9 -1.797 3.365 2.323
F10 -1.181 -0.568 0.467
H11 2.160 -0.147 -0.337
H12 0.581 -2.368 0.705
H13 2.470 -1.105 -3.131
H14 -0.588 -2.160 0.336
H15 0.935 0.219 0.895
H16 -1.110 -10.603 -1.600
H17 9.728 3.124 0.871
H18 2.320 -0.568 0.712

Bond to hydrogen, length, relaxed length, force on H away from its neighbour:
O1–H11 1.010 0.958 -2.163
C2–H12 1.204 1.095 -2.408
C2–H13 1.368 1.092 -4.096
C3–H14 1.164 1.090 -2.153
C3–H15 1.071 1.091 0.744
C4–H16 0.904 1.090 10.759
C4–H17 0.908 1.089 10.251
C5–H18 1.172 1.088 -2.390